Vibrations (calculated, isolated molecules, harmonic)

O/N=C\c1ccc2cncnc2c1, C9H7N3O

Harmonic vibrations (cm^-1): 22, 100, 176, 178, 232, 261, 390, 390, 418, 445, 470, 502, 549, 595, 632, 674, 691, 800, 802, 831, 837, 900, 914, 934, 949, 950, 971, 996, 1009, 1094, 1166, 1179, 1231, 1271, 1299, 1343, 1360, 1378, 1410, 1417, 1439, 1474, 1530, 1599, 1626, 1668, 1691, 3152, 3170, 3184, 3194, 3194, 3271, 3838
Zero-point energy: 4.079 eV
Entropy at 298.15 K (vibrations below 60 cm^-1 counted as 60): 408.8 J/(mol K)
Rotational constants (GHz): 2.640, 0.446, 0.382

O/N=C/c1ccc2n[nH]cc2n1, C7H6N4O

Harmonic vibrations (cm^-1): 65, 135, 150, 220, 241, 343, 377, 410, 425, 451, 489, 581, 617, 657, 680, 686, 766, 780, 814, 844, 845, 944, 958, 968, 999, 1010, 1068, 1141, 1198, 1225, 1266, 1316, 1361, 1370, 1419, 1428, 1452, 1509, 1563, 1586, 1655, 1676, 3153, 3205, 3222, 3282, 3667, 3840
Zero-point energy: 3.599 eV
Entropy at 298.15 K (vibrations below 60 cm^-1 counted as 60): 395.9 J/(mol K)
Rotational constants (GHz): 3.460, 0.487, 0.427

O/N=C/c1ccc2nc3c(cc2c1)NCC3, C12H11N3O

Harmonic vibrations (cm^-1): 45, 107, 111, 113, 165, 194, 257, 258, 291, 322, 380, 408, 409, 438, 464, 487, 492, 540, 606, 621, 635, 671, 730, 752, 788, 795, 839, 853, 860, 861, 886, 901, 958, 965, 967, 995, 998, 1057, 1079, 1133, 1160, 1180, 1195, 1220, 1240, 1250, 1279, 1291, 1308, 1336, 1342, 1394, 1402, 1444, 1447, 1473, 1480, 1505, 1532, 1552, 1622, 1662, 1674, 1685, 3012, 3054, 3116, 3120, 3135, 3162, 3178, 3198, 3216, 3602, 3843
Zero-point energy: 5.811 eV
Entropy at 298.15 K (vibrations below 60 cm^-1 counted as 60): 462.9 J/(mol K)
Rotational constants (GHz): 2.114, 0.230, 0.208

O/N=C\c1ccc2nc3c(cc2c1)NCC3, C12H11N3O

Harmonic vibrations (cm^-1): 33, 72, 118, 133, 167, 207, 246, 286, 335, 339, 378, 409, 440, 455, 483, 518, 526, 545, 612, 640, 665, 700, 728, 757, 782, 788, 842, 847, 867, 869, 886, 912, 933, 935, 958, 981, 994, 1057, 1079, 1140, 1160, 1171, 1194, 1201, 1235, 1249, 1288, 1305, 1327, 1341, 1358, 1394, 1401, 1412, 1441, 1472, 1480, 1503, 1531, 1550, 1621, 1658, 1681, 1690, 3011, 3054, 3118, 3136, 3164, 3180, 3181, 3206, 3248, 3603, 3842
Zero-point energy: 5.831 eV
Entropy at 298.15 K (vibrations below 60 cm^-1 counted as 60): 460.3 J/(mol K)
Rotational constants (GHz): 1.457, 0.280, 0.236